Molecules relaxed and distorted, computed positions (Å). Atoms in the order of the SMILES, hydrogens last

S[C@@H]1CC[C@H]1C1CC1

0.266 eV higher:
{"atoms": ["S", "C", "C", "C", "C", "C", "C", "C", "H", "H", "H", "H", "H", "H", "H", "H", "H", "H", "H", "H"],
 "positions": [[-2.546, -1.153, 0.616], [-0.751, -1.228, 0.54], [0.092, -1.466, 1.806], [1.173, -0.558, 1.179], [0.083, 0.042, 0.258], [0.41, 0.389, -1.156], [0.808, 1.796, -1.505], [-0.542, 1.247, -2.02], [-2.609, -0.228, 1.582], [-0.531, -1.986, -0.215], [-0.373, -0.991, 2.671], [0.349, -2.492, 2.054], [1.708, 0.123, 1.836], [1.891, -1.137, 0.599], [-0.39, 0.895, 0.754], [0.903, -0.399, -1.713], [0.829, 2.518, -0.701], [1.564, 1.937, -2.263], [-1.408, 1.623, -1.418], [-0.677, 1.049, -2.983]]}

Relaxed:
{"atoms": ["S", "C", "C", "C", "C", "C", "C", "C", "H", "H", "H", "H", "H", "H", "H", "H", "H", "H", "H", "H"],
 "positions": [[-2.546, -1.153, 0.616], [-0.751, -1.228, 0.54], [0.092, -1.466, 1.806], [1.173, -0.558, 1.179], [0.083, 0.042, 0.258], [0.41, 0.389, -1.156], [0.808, 1.796, -1.505], [-0.531, 1.264, -1.936], [-2.609, -0.228, 1.582], [-0.531, -1.986, -0.215], [-0.373, -0.991, 2.671], [0.349, -2.492, 2.054], [1.708, 0.123, 1.836], [1.891, -1.137, 0.599], [-0.39, 0.895, 0.754], [0.903, -0.399, -1.713], [0.829, 2.518, -0.701], [1.564, 1.937, -2.263], [-1.408, 1.623, -1.418], [-0.677, 1.049, -2.983]]}

c1ccc(C[C@@H]2O[C@@H]2Oc2ccccc2)cc1

Relaxed:
{"atoms": ["C", "C", "C", "C", "C", "C", "O", "C", "O", "C", "C", "C", "C", "C", "C", "C", "C", "H", "H", "H", "H", "H", "H", "H", "H", "H", "H", "H", "H", "H", "H"],
 "positions": [[-0.841, 4.721, 0.047], [0.48, 4.837, -0.368], [1.202, 3.701, -0.719], [0.614, 2.439, -0.664], [1.404, 1.199, -0.996], [1.794, 0.479, 0.266], [2.273, -0.878, 0.128], [1.034, -0.653, 0.773], [-0.107, -1.024, 0.095], [-0.452, -2.354, 0.193], [0.442, -3.342, 0.588], [0.003, -4.662, 0.653], [-1.303, -4.994, 0.319], [-2.182, -3.993, -0.088], [-1.763, -2.673, -0.15], [-0.714, 2.331, -0.249], [-1.438, 3.465, 0.103], [-1.404, 5.602, 0.323], [0.951, 5.809, -0.415], [2.231, 3.795, -1.045], [0.827, 0.523, -1.624], [2.314, 1.467, -1.536], [2.358, 1.066, 0.983], [1.016, -0.911, 1.827], [1.468, -3.096, 0.816], [0.696, -5.432, 0.96], [-1.632, -6.021, 0.37], [-3.2, -4.24, -0.353], [-2.432, -1.882, -0.456], [-1.175, 1.354, -0.202], [-2.466, 3.368, 0.421]]}

2.470 eV higher:
{"atoms": ["C", "C", "C", "C", "C", "C", "O", "C", "O", "C", "C", "C", "C", "C", "C", "C", "C", "H", "H", "H", "H", "H", "H", "H", "H", "H", "H", "H", "H", "H", "H"],
 "positions": [[-0.88, 4.718, -0.022], [0.377, 4.87, -0.405], [1.246, 3.654, -0.695], [0.65, 2.518, -0.622], [1.423, 1.23, -0.901], [1.77, 0.476, 0.287], [2.279, -0.885, 0.155], [1.019, -0.69, 0.739], [-0.075, -1.134, 0.182], [-0.47, -2.364, 0.219], [0.46, -3.325, 0.62], [0.075, -4.699, 0.688], [-1.295, -5.055, 0.273], [-2.111, -3.999, -0.068], [-1.707, -2.677, -0.034], [-0.653, 2.32, -0.265], [-1.446, 3.456, 0.127], [-1.387, 5.534, 0.304], [0.935, 5.847, -0.481], [2.253, 3.821, -1.024], [0.837, 0.457, -1.6], [2.288, 1.43, -1.552], [2.337, 1.097, 1.018], [1.016, -0.956, 1.883], [1.455, -3.088, 0.796], [0.693, -5.447, 1.014], [-1.584, -6.064, 0.332], [-3.115, -4.175, -0.425], [-2.466, -1.895, -0.423], [-1.157, 1.382, -0.187], [-2.496, 3.37, 0.447]]}

O=[N+]([O-])N/C=C\O

Relaxed:
{"atoms": ["O", "N", "O", "N", "C", "C", "O", "H", "H", "H", "H"],
 "positions": [[-1.75, -0.23, 1.225], [-0.794, 0.447, 1.529], [-0.605, 1.032, 2.579], [0.258, 0.538, 0.593], [-0.105, 0.37, -0.772], [0.373, -0.693, -1.425], [1.161, -1.638, -0.889], [0.778, 1.369, 0.838], [-0.759, 1.082, -1.251], [0.155, -0.864, -2.468], [1.286, -1.415, 0.042]]}

5.457 eV higher:
{"atoms": ["O", "N", "O", "N", "C", "C", "O", "H", "H", "H", "H"],
 "positions": [[-1.757, -0.285, 1.295], [-0.591, 0.435, 1.379], [-0.651, 1.197, 2.514], [0.39, 0.551, 0.461], [0.116, 0.454, -0.897], [0.355, -0.654, -1.466], [1.245, -1.708, -1.028], [0.709, 1.323, 0.615], [-0.729, 1.029, -1.329], [0.21, -0.882, -2.349], [1.34, -1.354, 0.243]]}